Geometry (calculated, isolated molecules, Å, at the energy minimum)

c1ccc(-c2cnccn2)cc1, C10H8N2

Rotational constants (GHz): 2.963, 0.573, 0.489

20
c1ccc(-c2cnccn2)cc1
C 3.230 -0.030 0.626
C 2.659 -1.021 -0.166
C 1.295 -1.010 -0.423
C 0.486 -0.001 0.103
C -0.962 0.004 -0.189
C -1.706 1.191 -0.211
N -3.013 1.218 -0.454
C -3.589 0.038 -0.691
C -2.856 -1.141 -0.705
N -1.548 -1.169 -0.457
C 1.065 0.987 0.903
C 2.429 0.971 1.163
H 4.292 -0.040 0.826
H 3.277 -1.802 -0.584
H 0.840 -1.779 -1.030
H -1.225 2.146 -0.048
H -4.653 0.036 -0.883
H -3.333 -2.088 -0.918
H 0.448 1.756 1.346
H 2.864 1.735 1.791

C=C[C@H]1C(=O)N[C@H]1C(C)C, C8H13NO

Rotational constants (GHz): 1.687, 1.112, 0.724

23
C=C[C@H]1C(=O)N[C@H]1C(C)C
C -2.635 -1.250 -1.233
C -1.454 -0.634 -1.247
C -0.196 -1.255 -0.753
C 0.985 -1.263 -1.752
O 1.195 -1.764 -2.823
N 1.739 -0.472 -0.930
C 0.763 -0.427 0.167
C 0.357 0.961 0.622
C 1.572 1.713 1.152
C -0.727 0.862 1.688
H -2.739 -2.251 -0.835
H -3.521 -0.774 -1.627
H -1.379 0.362 -1.669
H -0.388 -2.256 -0.368
H 2.727 -0.279 -0.954
H 1.087 -1.010 1.035
H -0.034 1.504 -0.242
H 1.293 2.711 1.489
H 2.339 1.824 0.385
H 2.009 1.184 2.001
H -1.039 1.853 2.014
H -1.604 0.332 1.319
H -0.350 0.328 2.563